**Enthalpies of homolysis (computed, gas phase, 298.15 K, some bonds left out, machine-learned potential, ±0.02 eV)**

Nc1ccc(CC(N)(O)[SiH3])cc1

bond	radicals formed	enthalpy of homolysis (eV)
C-C	[CH2]c1ccc(N)cc1 + N[C](O)[SiH3]	2.946
C-Si	N[C](O)Cc1ccc(N)cc1 + [SiH3]	3.260
C-N	Nc1ccc(C[C](O)[SiH3])cc1 + amino radical ([NH2])	3.544
C-O	N[C]([SiH3])Cc1ccc(N)cc1 + hydroxyl radical ([OH])	3.750
C-H	Nc1ccc([CH]C(N)(O)[SiH3])cc1 + hydrogen atom ([H])	3.835
N-H	[NH]c1ccc(CC(N)(O)[SiH3])cc1 + hydrogen atom ([H])	3.948
Si-H	Nc1ccc(CC(N)(O)[SiH2])cc1 + hydrogen atom ([H])	4.016
N-H	[NH]C(O)([SiH3])Cc1ccc(N)cc1 + hydrogen atom ([H])	4.257
C-C	Nc1cc[c]cc1 + [CH2]C(N)(O)[SiH3]	4.505
C-N	amino radical ([NH2]) + NC(O)([SiH3])Cc1cc[c]cc1	4.529
C-H	Nc1c[c]c(CC(N)(O)[SiH3])cc1 + hydrogen atom ([H])	4.876
C-H	Nc1[c]cc(CC(N)(O)[SiH3])cc1 + hydrogen atom ([H])	4.904

Cc1ccc(C(C(=O)O)C(=O)O)cc1

bond	radicals formed	enthalpy of homolysis (eV)
C-C	Cc1ccc([CH]C(=O)O)cc1 + O=[C]O	3.104
C-H	Cc1ccc([C](C(=O)O)C(=O)O)cc1 + hydrogen atom ([H])	3.668
C-H	[CH2]c1ccc(C(C(=O)O)C(=O)O)cc1 + hydrogen atom ([H])	3.893
C-C	Cc1cc[c]cc1 + O=C(O)[CH]C(=O)O	4.066
C-C	methyl radical ([CH3]) + O=C(O)C(C(=O)O)c1cc[c]cc1	4.506
C-O	Cc1ccc(C([C]=O)C(=O)O)cc1 + hydroxyl radical ([OH])	4.727
O-H	Cc1ccc(C(C([O])=O)C(=O)O)cc1 + hydrogen atom ([H])	4.772
C-H	Cc1c[c]c(C(C(=O)O)C(=O)O)cc1 + hydrogen atom ([H])	4.895
C-H	Cc1[c]cc(C(C(=O)O)C(=O)O)cc1 + hydrogen atom ([H])	4.899

CC(C)COCCl

bond	radicals formed	enthalpy of homolysis (eV)
C-Cl	[CH2]OCC(C)C + chlorine atom ([Cl])	3.622
C-O	CC(C)C[O] + [CH2]Cl	3.748
C-O	[CH2]C(C)C + [O]CCl	3.771
C-C	isopropyl radical (C[CH]C) + [CH2]OCCl	3.798
C-C	methyl radical ([CH3]) + C[CH]COCCl	3.892
C-H	CC(C)CO[CH]Cl + hydrogen atom ([H])	4.177
C-H	CC(C)[CH]OCCl + hydrogen atom ([H])	4.213
C-H	C[C](C)COCCl + hydrogen atom ([H])	4.235
C-H	[CH2]C(C)COCCl + hydrogen atom ([H])	4.420

C#Cc1cc(C(=O)O)on1

bond	radicals formed	enthalpy of homolysis (eV)
C-C	C#Cc1c[c]on1 + O=[C]O	4.701
C-O	C#Cc1cc([C]=O)on1 + hydroxyl radical ([OH])	4.764
O-H	C#Cc1cc(C([O])=O)on1 + hydrogen atom ([H])	4.852
C-H	C#Cc1[c]c(C(=O)O)on1 + hydrogen atom ([H])	5.346
C-H	[C]#Cc1cc(C(=O)O)on1 + hydrogen atom ([H])	5.828
C-C	[C]#C + O=C(O)c1c[c]no1	6.161